Distorted molecules, calculated positions (Å) and forces (eV/Å, ±0.009). Atoms in the order of the SMILES, hydrogens last

C=Cc1nccc(-c2ccc([N+](=O)[O-])cc2)n1:

Energy above the relaxed shape: 1.809 eV

Positions:
C1 -0.072 -4.147 3.092
C2 -0.141 -3.341 2.053
C3 -0.072 -1.899 1.944
N4 -0.020 -1.275 3.183
C5 -0.027 -0.027 3.130
C6 0.001 0.751 2.009
C7 -0.096 0.000 0.865
C8 -0.050 0.716 -0.412
C9 -0.401 2.004 -0.688
C10 -0.431 2.592 -1.914
C11 0.058 1.940 -2.984
N12 0.132 2.572 -4.255
O13 0.622 1.984 -5.257
O14 -0.356 3.759 -4.364
C15 0.499 0.686 -2.812
C16 0.425 0.088 -1.629
N17 -0.006 -1.325 0.827
H18 -0.091 -5.218 3.002
H19 -0.017 -3.728 4.048
H20 -0.098 -3.918 1.073
H21 0.042 0.463 4.139
H22 0.048 1.841 2.115
H23 -0.944 2.488 0.141
H24 -0.729 3.702 -2.034
H25 0.858 0.165 -3.729
H26 0.765 -0.964 -1.496

Forces:
C1 -0.171 -0.026 0.512
C2 0.620 -2.126 -3.651
C3 0.366 -1.788 4.894
N4 -0.680 -4.143 -1.141
C5 0.815 3.966 3.831
C6 -0.715 0.490 -0.428
C7 1.192 2.572 -1.407
C8 1.202 -1.316 -3.884
C9 -2.367 0.830 3.387
C10 -0.615 4.297 -0.122
C11 -0.063 0.970 -0.409
N12 -0.657 2.736 -3.468
O13 -0.698 0.554 2.267
O14 1.165 -2.810 0.612
C15 1.191 -1.972 -3.509
C16 0.329 -3.074 4.118
N17 -0.822 0.722 -2.757
H18 0.028 -0.052 -0.188
H19 0.041 0.384 1.455
H20 -0.344 1.227 0.936
H21 -0.125 -0.188 -0.986
H22 -0.100 -0.618 -0.521
H23 0.572 0.416 -0.476
H24 0.289 -2.182 0.283
H25 -0.173 0.257 1.044
H26 -0.284 0.873 -0.389

O=N[C@@H](CCO)CCCO:

Energy above the relaxed shape: 0.147 eV

Positions:
O1 -2.349 -1.841 -1.567
N2 -1.747 -0.830 -1.838
C3 -0.658 -0.506 -0.867
C4 0.627 -0.923 -1.581
C5 1.909 -0.654 -0.808
O6 1.985 -1.357 0.412
C7 -0.793 0.990 -0.578
C8 -0.188 1.509 0.728
C9 -0.734 0.874 1.990
O10 -0.107 -0.397 2.166
H11 -0.821 -1.112 0.022
H12 0.568 -1.992 -1.792
H13 0.676 -0.398 -2.539
H14 2.752 -0.998 -1.406
H15 2.044 0.421 -0.658
H16 1.312 -1.024 1.018
H17 -0.376 1.551 -1.418
H18 -1.861 1.226 -0.560
H19 0.897 1.407 0.744
H20 -0.396 2.579 0.780
H21 -1.732 0.763 1.925
H22 -0.512 1.512 2.848
H23 -0.412 -0.794 2.982

Forces:
O1 0.007 0.019 -0.005
N2 -0.008 -0.020 0.002
C3 0.008 0.019 0.000
C4 0.008 0.003 -0.012
C5 -0.005 -0.014 0.003
O6 0.026 -0.013 -0.010
C7 -0.036 0.002 -0.004
C8 0.108 0.002 0.008
C9 3.393 0.474 0.229
O10 0.077 -0.059 -0.012
H11 -0.004 -0.015 0.011
H12 0.000 -0.004 0.001
H13 0.002 0.003 -0.006
H14 -0.009 0.000 0.001
H15 0.005 0.009 -0.003
H16 -0.024 0.011 0.019
H17 -0.006 -0.002 0.013
H18 0.008 -0.004 -0.011
H19 -0.008 0.009 -0.012
H20 0.000 0.016 -0.003
H21 -3.603 -0.441 -0.232
H22 0.070 0.021 0.000
H23 -0.009 -0.018 0.023